Reaction enthalpies from bond strengths (calculated, isolated molecules, 298.15 K, bond dissociation enthalpies in kJ/mol, machine-learned potential, ±3 kJ/mol)

CC(=O)c1cc(C(N)=O)cc(C(C)=O)n1 + chlorine, ClCl → CC(=O)c1cc(C(N)=O)cc(C(=O)CCl)n1 + hydrogen chloride, Cl; broken C-H in CC(=O)c1cc(C(N)=O)cc(C(C)=O)n1 400, Cl-Cl in chlorine, ClCl 242; formed C-Cl in CC(=O)c1cc(C(N)=O)cc(C(=O)CCl)n1 311, H-Cl in hydrogen chloride, Cl 431; ΔH 642 - 742 = -100 kJ/mol